Proton affinities (computed, gas phase, 298.15 K, ±2 kJ/mol)

CC#CCCCc1ccc(C#N)cc1:

| ion formed | atom | proton affinity (kJ/mol) |
| --- | --- | --- |
| CC#CCCCc1ccc(C#[NH+])cc1 | N | 831.5 |

C=CCCCCN[N+](=O)[O-]:

| ion formed | atom | proton affinity (kJ/mol) |
| --- | --- | --- |
| C=CCCCC[NH2+][N+](=O)[O-] | N | 817.7 |

COC(=O)c1nc(C#N)cc(S(C)(=O)=O)n1:

| ion formed | atom | proton affinity (kJ/mol) |
| --- | --- | --- |
| COC(=O)c1nc(C#N)cc(S(C)(=O)=O)[nH+]1 | N | 844.9 |
| COC(=O)c1nc(S(C)(=O)=O)cc(C#N)[nH+]1 | N | 836.9 |
| COC(=[OH+])c1nc(C#N)cc(S(C)(=O)=O)n1 | O | 815.1 |
| COC(=O)c1nc(C#N)cc(S(C)(=O)=[OH+])n1 | O | 782.8 |
| COC(=O)c1nc(C#[NH+])cc(S(C)(=O)=O)n1 | N | 750.9 |
| C[OH+]C(=O)c1nc(C#N)cc(S(C)(=O)=O)n1 | O | 739.4 |

CC(=O)OCC(=O)CCO:

| ion formed | atom | proton affinity (kJ/mol) |
| --- | --- | --- |
| CC(=[OH+])OCC(=O)CCO | O | 851.8 |
| CC(=O)[OH+]CC(=O)CCO | O | 774.6 |

C#CC1CCN(C=C)C(=O)C1:

| ion formed | atom | proton affinity (kJ/mol) |
| --- | --- | --- |
| C#CC1CCN(C=C)C(=[OH+])C1 | O | 905.4 |

SC1CCCCS1:

| ion formed | atom | proton affinity (kJ/mol) |
| --- | --- | --- |
| SC1CCCC[SH+]1 | S | 849.7 |
| [SH2+]C1CCCCS1 | S | 808.8 |

COCC(Cl)Cl:

| ion formed | atom | proton affinity (kJ/mol) |
| --- | --- | --- |
| C[OH+]CC(Cl)Cl | O | 784.5 |

C#CCP:

| ion formed | atom | proton affinity (kJ/mol) |
| --- | --- | --- |
| C#CC[PH3+] | P | 838.0 |

N#Cc1cc(C(F)(F)F)n[nH]1:

| ion formed | atom | proton affinity (kJ/mol) |
| --- | --- | --- |
| N#Cc1cc(C(F)(F)F)[nH+][nH]1 | N | 790.8 |
| [NH+]#Cc1cc(C(F)(F)F)n[nH]1 | N | 744.9 |

NCN1CC(O)CC1=O:

| ion formed | atom | proton affinity (kJ/mol) |
| --- | --- | --- |
| NCN1CC(O)CC1=[OH+] | O | 938.3 |
| [NH3+]CN1CC(O)CC1=O | N | 932.0 |

N#CCNC(=O)NCS:

| ion formed | atom | proton affinity (kJ/mol) |
| --- | --- | --- |
| N#CCNC(=[OH+])NCS | O | 873.0 |